**Isomers (calculated, gas phase, 298.15 K)**

C7H7NO (±0.8 kJ/mol):

{"isomer": "C=C/C=N/c1ccco1", "relative_enthalpy_kj_per_mol": 0.0}
{"isomer": "C=C/C=N\\c1ccco1", "relative_enthalpy_kj_per_mol": 16.9}

C8H12FNO2 (±0.9 kJ/mol):

{"isomer": "C#CO[C@]1(F)C[C@]1(O)CNCC", "relative_enthalpy_kj_per_mol": 0.0}
{"isomer": "C#CO[C@]1(F)C[C@@]1(O)CNCC", "relative_enthalpy_kj_per_mol": 0.4}

C14H14F3N3O4 (±1.4 kJ/mol):

{"isomer": "N#Cc1cc(NC(=O)CNO)ccc1/C(=C\\OC(F)(F)F)CCO", "relative_enthalpy_kj_per_mol": 0.0}
{"isomer": "N#Cc1cc(NC(=O)CNO)ccc1/C(=C/OC(F)(F)F)CCO", "relative_enthalpy_kj_per_mol": 7.8}

C13H22N2O (±1.1 kJ/mol):

{"isomer": "CC(=O)[C@H]1NCC[C@H]2CCCC[C@@]23CN[C@@H]13", "relative_enthalpy_kj_per_mol": 0.0}
{"isomer": "CC(=O)[C@H]1NCC[C@@H]2CCCC[C@]23CN[C@H]13", "relative_enthalpy_kj_per_mol": 12.2}
{"isomer": "CC(=O)[C@H]1NCC[C@H]2CCCC[C@@]23CN[C@H]13", "relative_enthalpy_kj_per_mol": 82.1}
{"isomer": "CC(=O)[C@H]1NCC[C@@H]2CCCC[C@]23CN[C@@H]13", "relative_enthalpy_kj_per_mol": 87.1}

CH2O2 (±0.7 kJ/mol):

{"isomer": "O=CO", "relative_enthalpy_kj_per_mol": 0.0}
{"isomer": "C=[O+][O-]", "relative_enthalpy_kj_per_mol": 482.7}

C8H13NO3S (±1 kJ/mol):

{"isomer": "C=C[C@H](N/C=C\\[C@H]1CO1)S(C)(=O)=O", "relative_enthalpy_kj_per_mol": 0.0}
{"isomer": "C=C[C@H](N/C=C\\[C@@H]1CO1)S(C)(=O)=O", "relative_enthalpy_kj_per_mol": 6.1}
{"isomer": "C=C[C@H](N/C=C/[C@@H]1CO1)S(C)(=O)=O", "relative_enthalpy_kj_per_mol": 11.1}
{"isomer": "C=C[C@H](N/C=C/[C@H]1CO1)S(C)(=O)=O", "relative_enthalpy_kj_per_mol": 11.8}

C10H14O3 (±1 kJ/mol):

{"isomer": "COC(=O)C/C=C/C(=O)CC1CC1", "relative_enthalpy_kj_per_mol": 0.0}
{"isomer": "COC(=O)C/C=C\\C(=O)CC1CC1", "relative_enthalpy_kj_per_mol": 1.8}

C7H12O2S (±0.8 kJ/mol):

{"isomer": "O=C(O)[C@H]1CCCC[C@@H]1S", "relative_enthalpy_kj_per_mol": 0.0}
{"isomer": "O=C(O)[C@H]1CCCC[C@H]1S", "relative_enthalpy_kj_per_mol": 5.5}